**Computed isomers (gas phase, 298.15 K, ±1.1 kJ/mol)**

C9H13F3O2

isomer	relative enthalpy (kJ/mol)
CC(=O)O[C@@H]1CC[C@@H](C(F)(F)F)CC1	0
CC(=O)O[C@@H]1CC[C@H](C(F)(F)F)CC1	9

C11H15N5O2S

isomer	relative enthalpy (kJ/mol)
O=C(N[C@]12CCN[C@]13NC[C@@H]3NCO2)c1ccns1	0
O=C(N[C@]12CCN[C@@]13NC[C@H]3NCO2)c1ccns1	36
O=C(N[C@]12CCN[C@]13NC[C@H]3NCO2)c1ccns1	66